**Isomers, computed (isolated molecules, 298.15 K, from a machine-learned potential, ±0.01 eV)**

CH8OSi2

isomer: relative enthalpy (eV)
[SiH3]CO[SiH3]: 0.079
CO[SiH2][SiH3]: 0.000

C20H28N2O

COc1cccc(/N=C/[C@@H]2C[C@]34CCCC[C@@H]3CC[C@H]4CN2)c1: 0.997
COc1cccc(/N=C\[C@@H]2C[C@@]34CCCC[C@@H]3CC[C@@H]4CN2)c1: 0.422
COc1cccc(/N=C/[C@@H]2C[C@@]34CCCC[C@@H]3CC[C@@H]4CN2)c1: 0.159
COc1cccc(/N=C/[C@@H]2C[C@]34CCCC[C@H]3CC[C@@H]4CN2)c1: 0.000

C13H18N4O3S2Si

C[Si](C)(C)c1ccc([C@@H](O)[C@H]2CS2)c2nc(S(N)(=O)=O)nnc12: 0.015
C[Si](C)(C)c1ccc([C@@H](O)[C@@H]2CS2)c2nc(S(N)(=O)=O)nnc12: 0.000

C16H23NO5S2

COC(=O)[C@H]1CC[C@H](NS(=O)(=O)[C@@H]2CSc3c(C)coc3C2)CC1: 0.016
COC(=O)[C@H]1CC[C@@H](NS(=O)(=O)[C@@H]2CSc3c(C)coc3C2)CC1: 0.000

C12H21NS

C1CC[C@@H]2C[C@@H]3CNC[C@@H]3C[C@@H]2SC1: 0.040
C1CC[C@@H]2C[C@@H]3CNC[C@H]3C[C@H]2SC1: 0.011
C1CC[C@@H]2C[C@@H]3CNC[C@H]3C[C@@H]2SC1: 0.008
C1CC[C@@H]2C[C@@H]3CNC[C@@H]3C[C@H]2SC1: 0.000

C12H15NO

Nc1ccc([C@@H]2CC[C@@H]2[C@H]2CO2)cc1: 0.110
Nc1ccc([C@@H]2CC[C@@H]2[C@@H]2CO2)cc1: 0.061
Nc1ccc([C@@H]2CC[C@H]2[C@H]2CO2)cc1: 0.012
Nc1ccc([C@@H]2CC[C@H]2[C@@H]2CO2)cc1: 0.000

C6H9NO4

C=C[C@@H](O/C=C/OC)[N+](=O)[O-]: 0.043
C=C[C@@H](O/C=C\OC)[N+](=O)[O-]: 0.000

C9H19NO

CC(C)/C(CC(C)(C)C)=N\O: 0.086
CC(C)/C(CC(C)(C)C)=N/O: 0.000